Calculated positions (Å) and forces (eV/Å, ±0.009), one bond to hydrogen stretched or pressed. Atoms in the order of the SMILES, hydrogens last

molecule	bond	relaxed length (Å)	length (Å)	force on H, away from its neighbour (eV/Å)	energy above the relaxed shape (eV)
Nc1ccc(COP(=O)(O)O)cc1	N1–H15	1.00	0.88	8.24	0.44
C=C[C@@H](CCl)OC(=O)CCN	N11–H22	1.02	1.32	-5.34	1.12
C/C=C/c1cccc(C(=O)O)c1	C3–H17	1.09	1.41	-4.59	1.01
C/C(=C\C(N)=O)B(O)O	C1–H12	1.09	1.41	-4.78	1.04
CC(C)(C)CC(=O)[C@@H](O)C=O	C5–H22	1.08	1.30	-3.95	0.52
CC(C)CO/C=C\C1CC1	C8–H22	1.08	1.00	3.84	0.15

Nc1ccc(COP(=O)(O)O)cc1

N1: at (-2.01, 3.09, 0.90); force (-2.59, -5.60, -5.16)
C2: at (-1.28, 1.90, 0.91); force (-0.07, -0.03, -0.12)
C3: at (-1.85, 0.72, 0.41); force (0.06, -0.03, 0.01)
C4: at (-1.10, -0.45, 0.36); force (-0.02, -0.03, 0.00)
C5: at (0.22, -0.48, 0.80); force (-0.01, 0.06, 0.01)
C6: at (1.05, -1.72, 0.66); force (0.03, -0.02, 0.01)
O7: at (1.88, -1.69, -0.53); force (0.01, 0.00, 0.02)
P8: at (1.15, -1.69, -1.93); force (-0.02, 0.01, -0.03)
O9: at (-0.04, -2.54, -1.97); force (0.01, 0.00, 0.00)
O10: at (0.95, -0.17, -2.32); force (0.01, -0.02, 0.00)
O11: at (2.31, -2.04, -2.93); force (0.00, -0.02, 0.01)
C12: at (0.78, 0.70, 1.29); force (-0.01, -0.01, 0.00)
C13: at (0.04, 1.88, 1.34); force (0.00, 0.01, 0.02)
H14: at (-3.01, 2.97, 0.92); force (0.03, -0.07, -0.11)
H15: at (-1.74, 3.69, 1.49); force (2.60, 5.69, 5.37)
H16: at (-2.87, 0.72, 0.07); force (-0.02, 0.00, -0.01)
H17: at (-1.55, -1.35, -0.04); force (0.01, 0.02, 0.01)
H18: at (0.42, -2.60, 0.62); force (0.00, 0.00, 0.00)
H19: at (1.76, -1.81, 1.48); force (-0.01, 0.00, -0.01)
H20: at (0.34, 0.27, -1.72); force (-0.01, 0.01, 0.00)
H21: at (2.22, -2.95, -3.23); force (0.00, 0.02, 0.00)
H22: at (1.81, 0.71, 1.62); force (0.00, 0.00, 0.00)
H23: at (0.50, 2.78, 1.72); force (0.01, 0.00, -0.01)

C=C[C@@H](CCl)OC(=O)CCN

C1: at (2.93, 1.47, -0.35); force (0.00, 0.00, -0.03)
C2: at (1.79, 1.52, -1.02); force (0.00, -0.01, -0.02)
C3: at (0.45, 1.63, -0.36); force (0.01, 0.01, -0.02)
C4: at (-0.30, 2.84, -0.86); force (0.00, 0.02, 0.02)
Cl5: at (-1.84, 3.06, 0.02); force (0.00, -0.01, 0.00)
O6: at (-0.35, 0.49, -0.70); force (0.00, -0.03, 0.02)
C7: at (-0.25, -0.57, 0.13); force (0.01, 0.04, -0.03)
O8: at (0.44, -0.58, 1.12); force (-0.01, 0.00, 0.01)
C9: at (-1.11, -1.71, -0.35); force (-0.09, 0.11, 0.09)
C10: at (-1.13, -2.86, 0.63); force (0.10, -0.39, 0.10)
N11: at (-1.78, -2.45, 1.87); force (-1.45, -3.72, 2.56)
H12: at (2.94, 1.49, 0.74); force (0.00, 0.00, 0.02)
H13: at (3.88, 1.39, -0.86); force (-0.01, 0.00, 0.01)
H14: at (1.78, 1.48, -2.11); force (0.00, 0.00, 0.02)
H15: at (0.57, 1.68, 0.72); force (-0.01, 0.00, 0.01)
H16: at (-0.54, 2.74, -1.91); force (0.00, -0.01, -0.01)
H17: at (0.29, 3.74, -0.70); force (0.00, 0.00, 0.00)
H18: at (-0.71, -2.02, -1.32); force (0.00, -0.03, 0.01)
H19: at (-2.11, -1.33, -0.52); force (0.02, 0.00, -0.01)
H20: at (-0.11, -3.23, 0.78); force (0.00, 0.00, -0.03)
H21: at (-1.71, -3.67, 0.19); force (0.02, 0.02, 0.00)
H22: at (-2.02, -3.50, 2.63); force (1.26, 4.22, -3.03)
H23: at (-1.16, -1.85, 2.38); force (0.13, -0.23, 0.31)

C/C=C/c1cccc(C(=O)O)c1

C1: at (-0.19, -4.01, 0.31); force (-0.04, -0.07, 0.03)
C2: at (-0.24, -2.52, 0.35); force (0.34, -0.24, -0.34)
C3: at (0.52, -1.73, -0.42); force (2.41, -1.66, -2.34)
C4: at (0.51, -0.26, -0.43); force (0.31, -0.10, -0.29)
C5: at (1.50, 0.41, -1.15); force (0.00, 0.06, 0.01)
C6: at (1.55, 1.80, -1.18); force (0.01, 0.01, 0.01)
C7: at (0.61, 2.55, -0.50); force (-0.01, -0.02, 0.00)
C8: at (-0.39, 1.89, 0.22); force (0.03, 0.05, -0.02)
C9: at (-1.44, 2.63, 0.96); force (-0.04, -0.02, 0.02)
O10: at (-2.34, 2.11, 1.58); force (0.02, 0.00, -0.01)
O11: at (-1.30, 3.97, 0.89); force (-0.01, 0.01, 0.01)
C12: at (-0.44, 0.50, 0.25); force (-0.04, -0.10, 0.02)
H13: at (0.54, -4.36, -0.41); force (0.00, 0.04, 0.01)
H14: at (0.06, -4.42, 1.29); force (-0.01, 0.01, 0.00)
H15: at (-1.17, -4.43, 0.04); force (0.00, 0.01, 0.01)
H16: at (-0.94, -2.07, 1.05); force (0.02, 0.07, -0.02)
H17: at (1.43, -2.34, -1.31); force (-2.97, 1.97, 2.90)
H18: at (2.25, -0.16, -1.69); force (-0.02, -0.02, 0.01)
H19: at (2.33, 2.30, -1.74); force (-0.01, 0.00, 0.00)
H20: at (0.63, 3.63, -0.51); force (0.00, 0.00, 0.00)
H21: at (-2.03, 4.33, 1.40); force (0.02, -0.01, -0.02)
H22: at (-1.24, 0.03, 0.80); force (0.00, 0.00, 0.01)

C/C(=C\C(N)=O)B(O)O

C1: at (0.81, 1.38, -0.84); force (2.81, -2.02, -1.80)
C2: at (-0.11, 0.52, -0.02); force (0.27, -0.14, -0.18)
C3: at (0.04, -0.80, 0.19); force (0.01, -0.01, 0.02)
C4: at (1.12, -1.67, -0.34); force (-0.14, -0.02, 0.08)
N5: at (0.95, -2.99, -0.03); force (0.02, 0.06, -0.03)
O6: at (2.09, -1.30, -0.98); force (0.18, -0.20, -0.06)
B7: at (-1.35, 1.22, 0.66); force (-0.04, 0.07, 0.02)
O8: at (-1.60, 2.56, 0.53); force (0.00, -0.03, 0.01)
O9: at (-2.21, 0.48, 1.41); force (0.01, 0.01, -0.02)
H10: at (0.24, 1.91, -1.61); force (0.12, -0.10, -0.11)
H11: at (1.28, 2.13, -0.21); force (0.17, -0.12, -0.09)
H12: at (1.82, 0.63, -1.47); force (-3.43, 2.53, 2.16)
H13: at (-0.70, -1.29, 0.81); force (0.00, -0.01, 0.00)
H14: at (0.12, -3.32, 0.42); force (0.01, 0.01, 0.00)
H15: at (1.60, -3.65, -0.40); force (0.00, 0.00, 0.01)
H16: at (-0.95, 3.01, -0.01); force (0.01, 0.00, -0.01)
H17: at (-2.92, 1.02, 1.77); force (0.01, 0.00, 0.00)

CC(C)(C)CC(=O)[C@@H](O)C=O

C1: at (0.62, 0.00, 2.21); force (0.03, 0.05, -0.01)
C2: at (0.62, -0.68, 0.85); force (0.01, -0.12, -0.22)
C3: at (-0.66, -1.50, 0.68); force (0.02, 0.02, -0.01)
C4: at (1.83, -1.60, 0.75); force (-0.02, -0.05, 0.05)
C5: at (0.75, 0.36, -0.29); force (0.47, -1.68, -2.81)
C6: at (-0.44, 1.26, -0.40); force (-0.02, -0.09, -0.22)
O7: at (-0.68, 2.18, 0.36); force (0.07, -0.04, 0.01)
C8: at (-1.44, 1.02, -1.53); force (0.02, -0.03, 0.01)
O9: at (-2.56, 1.84, -1.39); force (-0.01, 0.02, 0.00)
C10: at (-0.77, 1.29, -2.87); force (0.02, -0.03, 0.00)
O11: at (-0.01, 0.53, -3.41); force (-0.05, 0.04, -0.06)
H12: at (-0.22, 0.69, 2.32); force (-0.02, 0.01, 0.01)
H13: at (1.54, 0.57, 2.36); force (0.00, 0.00, 0.00)
H14: at (0.55, -0.75, 3.00); force (0.00, 0.00, -0.02)
H15: at (-0.70, -2.28, 1.44); force (0.00, -0.01, 0.02)
H16: at (-1.55, -0.89, 0.80); force (0.00, 0.00, 0.00)
H17: at (-0.69, -1.98, -0.30); force (0.01, 0.01, 0.00)
H18: at (1.80, -2.35, 1.54); force (0.01, 0.02, -0.01)
H19: at (1.85, -2.13, -0.21); force (-0.01, 0.01, 0.01)
H20: at (2.76, -1.04, 0.85); force (0.02, 0.01, 0.00)
H21: at (1.62, 0.99, -0.08); force (0.05, -0.06, -0.15)
H22: at (0.93, -0.26, -1.42); force (-0.56, 1.92, 3.41)
H23: at (-1.72, -0.04, -1.52); force (0.00, 0.00, 0.01)
H24: at (-2.36, 2.41, -0.63); force (-0.01, -0.01, -0.01)
H25: at (-1.05, 2.26, -3.32); force (0.00, 0.00, 0.00)

CC(C)CO/C=C\C1CC1

C1: at (-1.72, 1.24, 0.86); force (0.04, 0.00, 0.00)
C2: at (-0.42, 2.01, 0.73); force (-0.03, -0.01, -0.02)
C3: at (-0.60, 3.48, 1.06); force (-0.01, 0.01, 0.03)
C4: at (0.15, 1.87, -0.67); force (-0.01, -0.02, 0.01)
O5: at (0.33, 0.52, -1.07); force (-0.01, -0.02, -0.01)
C6: at (1.37, -0.11, -0.44); force (0.01, -0.02, 0.02)
C7: at (1.41, -1.43, -0.30); force (0.05, 0.00, 0.02)
C8: at (0.34, -2.35, -0.74); force (2.97, -1.60, 1.49)
C9: at (0.71, -3.70, -1.31); force (0.03, -0.03, 0.01)
C10: at (0.09, -3.61, 0.05); force (0.01, -0.04, 0.03)
H11: at (-1.58, 0.18, 0.64); force (0.00, 0.00, 0.00)
H12: at (-2.12, 1.32, 1.88); force (0.00, 0.00, 0.00)
H13: at (-2.47, 1.63, 0.17); force (-0.02, 0.01, -0.01)
H14: at (0.31, 1.58, 1.43); force (0.02, 0.00, 0.01)
H15: at (-0.97, 3.61, 2.07); force (0.01, 0.00, -0.02)
H16: at (-1.33, 3.93, 0.38); force (0.00, 0.00, 0.00)
H17: at (0.33, 4.04, 0.96); force (0.01, 0.00, 0.00)
H18: at (1.10, 2.41, -0.75); force (0.01, 0.01, 0.00)
H19: at (-0.54, 2.30, -1.40); force (0.00, 0.01, 0.00)
H20: at (2.17, 0.54, -0.09); force (0.01, -0.01, -0.01)
H21: at (2.29, -1.86, 0.16); force (0.02, 0.01, 0.01)
H22: at (-0.46, -1.91, -1.14); force (-3.09, 1.68, -1.55)
H23: at (1.76, -3.93, -1.37); force (0.00, 0.00, 0.00)
H24: at (0.11, -4.08, -2.12); force (0.00, 0.01, 0.00)
H25: at (-0.93, -3.94, 0.17); force (0.02, 0.02, -0.01)
H26: at (0.72, -3.79, 0.90); force (-0.01, 0.00, -0.01)